# Computed electron affinities of radicals (gas phase, 298.15 K, ±0.5 kcal/mol)

radical: anion, electron affinity (kcal/mol)
[CH2]C(=O)OC=CCF: [CH2-]C(=O)OC=CCF, 54.8